Geometry of CO/C(C)=C\NC(C)=O, C6H11NO2, computed (gas phase, Å, at the energy minimum):

20
C6H11NO2
H 3.1915 2.4916 -1.0388
H -1.5604 -3.1662 -0.1361
H -2.9852 -1.2600 -0.4516
H 1.4181 0.0470 0.0891
H -3.0604 0.1885 0.5475
O -0.2318 -1.5967 0.1937
O 0.7813 3.1375 0.1263
C -0.6854 -2.6941 -0.5830
C -0.5291 0.6986 0.2432
H 3.3462 2.7871 0.6872
H -1.1016 1.6039 0.3508
C 1.4301 2.1090 0.0800
N 0.8499 0.8741 0.1315
C -1.0870 -0.5152 0.2474
C -2.5486 -0.7610 0.4138
C 2.9323 2.1085 -0.0536
H 3.3716 1.1210 0.0709
H -2.7388 -1.3834 1.2897
H -0.9231 -2.3810 -1.6012
H 0.1305 -3.4093 -0.6068

Rotational constants (GHz): 3.465, 0.784, 0.656